Reaction thermochemistry, computed (gas phase, 298.15 K, ±2 kJ/mol)

| reaction | type | ΔH (kJ/mol) | ΔG (kJ/mol) | log10 K |
| --- | --- | --- | --- | --- |
| CCCC(N)CCl + methane, C ⇌ butane, CCCC + NCCCl | exchange of groups with methane | 25 | 17 | -3.0 |
| CCCC(N)CCl + chlorine, ClCl ⇌ NC(CCl)CCCCl + hydrogen chloride, Cl | chlorination of a saturated carbon | -120 | -118 | 20.6 |
| CCCC(N)CCl ⇌ C=C(N)CCC + hydrogen chloride, Cl | loss of hydrogen chloride | 39 | -6 | 1.0 |
| CCCC(N)CCl + methane, C ⇌ CCCCN + chloroethane, CCCl | exchange of groups with methane | 28 | 17 | -3.0 |
| NCC(N)C(=O)OCS + water, O ⇌ NCC(N)C(=O)O + OCS | hydrolysis of the C(=O)-O bond | 6 | 1 | -0.3 |
| NCC(N)C(=O)OCS + chlorine, ClCl ⇌ NCC(N)C(=O)OC(S)Cl + hydrogen chloride, Cl | chlorination of a saturated carbon | -105 | -102 | 17.9 |
| NCC(N)C(=O)OCS + chlorine, ClCl ⇌ NCC(N)(Cl)C(=O)OCS + hydrogen chloride, Cl | chlorination of a saturated carbon | -139 | -134 | 23.5 |
| NCC(N)C(=O)OCS + methane, C ⇌ CC(=O)OCS + NCCN | exchange of groups with methane | 21 | 10 | -1.7 |
| C=CC1CNCN1 + chlorine, ClCl ⇌ C=CC1(Cl)CNCN1 + hydrogen chloride, Cl | chlorination of a saturated carbon | -148 | -145 | 25.5 |
| C=CC1CNCN1 + water, O ⇌ CC(O)C1CNCN1 | addition of water to the C=C bond | -68 | -19 | 3.3 |
| C=CC1CNCN1 + hydrogen bromide, Br ⇌ BrCCC1CNCN1 | addition of hydrogen bromide to the C=C bond | -77 | -32 | 5.7 |
| C=CC1CNCN1 + chlorine, ClCl ⇌ C=CC1CNC(Cl)N1 + hydrogen chloride, Cl | chlorination of a saturated carbon | -165 | -165 | 29.0 |
| C=C=CCC(F)(F)F + 1,3-butadiene, C=CC=C ⇌ C=C1CC=CCC1CC(F)(F)F | Diels-Alder reaction with 1,3-butadiene | -214 | -149 | 26.1 |
| C=C=CCC(F)(F)F + water, O ⇌ CC(O)=CCC(F)(F)F | addition of water to the C=C bond | -119 | -70 | 12.3 |
| C=C=CCC(F)(F)F + hydrogen, [H][H] ⇌ CC=CCC(F)(F)F | hydrogenation of the C=C bond | -176 | -140 | 24.5 |
| C=C=CCC(F)(F)F + hydrogen bromide, Br ⇌ CC(Br)=CCC(F)(F)F | addition of hydrogen bromide to the C=C bond | -125 | -78 | 13.7 |
| CN=NCN + chlorine, ClCl ⇌ NCN=NCCl + hydrogen chloride, Cl | chlorination of a saturated carbon | -111 | -109 | 19.0 |
| CN=NCN + chlorine, ClCl ⇌ CN=NC(N)Cl + hydrogen chloride, Cl | chlorination of a saturated carbon | -136 | -133 | 23.3 |
| O=C(CCl)CCl + hydroxylamine, NO ⇌ ON=C(CCl)CCl + water, O | oxime formation | -55 | -49 | 8.6 |
| O=C(CCl)CCl + water, O ⇌ OC(O)(CCl)CCl | hydration of the carbonyl group | -42 | 9 | -1.6 |
| O=C(CCl)CCl + water, O ⇌ O=C(CO)CCl + hydrogen chloride, Cl | exchange of chlorine for hydroxyl | 6 | 8 | -1.4 |
| O=C(CCl)CCl + chlorine, ClCl ⇌ O=C(CCl)C(Cl)Cl + hydrogen chloride, Cl | chlorination of a saturated carbon | -97 | -95 | 16.7 |
| C#CCC1=CC1 + hydrogen chloride, Cl ⇌ C#CCC1(Cl)CC1 | addition of hydrogen chloride to the C=C bond | -165 | -115 | 20.2 |
| C#CCC1=CC1 + chlorine, ClCl ⇌ C#CC(Cl)C1=CC1 + hydrogen chloride, Cl | chlorination of a saturated carbon | -102 | -100 | 17.6 |
| C#CCC1=CC1 + methane, C ⇌ acetylene, C#C + CCC1=CC1 | exchange of groups with methane | 21 | 21 | -3.7 |
| C#CCC1=CC1 + hydrogen bromide, Br ⇌ C#CCC1(Br)CC1 | addition of hydrogen bromide to the C=C bond | -170 | -121 | 21.2 |
| CC(=O)CCCC(=O)O ⇌ CCCC(C)=O + carbon dioxide, O=C=O | loss of carbon dioxide | -23 | -68 | 11.9 |
| CC(=O)CCCC(=O)O + hydrogen, [H][H] ⇌ CC(O)CCCC(=O)O | hydrogenation of the C=O bond | -50 | -8 | 1.5 |
| CC(=O)CCCC(=O)O + hydroxylamine, NO ⇌ CC(CCCC(=O)O)=NO + water, O | oxime formation | -41 | -31 | 5.4 |
| CC(=O)CCCC(=O)O + methanol, CO ⇌ COC(=O)CCCC(C)=O + water, O | esterification with methanol | -21 | -12 | 2.1 |